Calculated reaction thermochemistry (isolated molecules, 298.15 K, ±0.9 kcal/mol):

{"reaction": "CNC(N)=C(OC(=O)c1ncsn1)C(F)F + hydrogen bromide, Br ⇌ CNC(N)C(Br)(OC(=O)c1ncsn1)C(F)F", "heat_of_reaction_kcal_per_mol": -5.9, "gibbs_energy_of_reaction_kcal_per_mol": 6.2}
{"reaction": "CNC(N)=C(OC(=O)c1ncsn1)C(F)F + hydrogen, [H][H] ⇌ CNC(N)C(OC(=O)c1ncsn1)C(F)F", "heat_of_reaction_kcal_per_mol": -25.8, "gibbs_energy_of_reaction_kcal_per_mol": -16.3}
{"reaction": "CNC(N)=C(OC(=O)c1ncsn1)C(F)F + bromine, BrBr ⇌ CNC(N)(Br)C(Br)(OC(=O)c1ncsn1)C(F)F", "heat_of_reaction_kcal_per_mol": -19.3, "gibbs_energy_of_reaction_kcal_per_mol": -5.9}
{"reaction": "CNC(N)=C(OC(=O)c1ncsn1)C(F)F + chlorine, ClCl ⇌ NC(NCCl)=C(OC(=O)c1ncsn1)C(F)F + hydrogen chloride, Cl", "heat_of_reaction_kcal_per_mol": -31.7, "gibbs_energy_of_reaction_kcal_per_mol": -30.2}
{"reaction": "CNC(N)c1ncon1 + nitric acid, O[N+](=O)[O-] ⇌ CNC(N)c1noc([N+](=O)[O-])n1 + water, O", "heat_of_reaction_kcal_per_mol": -16.2, "gibbs_energy_of_reaction_kcal_per_mol": -14.9}
{"reaction": "CNC(N)c1ncon1 + chlorine, ClCl ⇌ CNC(N)(Cl)c1ncon1 + hydrogen chloride, Cl", "heat_of_reaction_kcal_per_mol": -35.0, "gibbs_energy_of_reaction_kcal_per_mol": -34.3}
{"reaction": "CNC(N)c1ncon1 + chlorine, ClCl ⇌ CNC(N)c1noc(Cl)n1 + hydrogen chloride, Cl", "heat_of_reaction_kcal_per_mol": -26.1, "gibbs_energy_of_reaction_kcal_per_mol": -25.5}
{"reaction": "CNC(NC1CSc2ccsc2C1)c1ccccc1N(C)C + chlorine, ClCl ⇌ CNC(NC1Cc2sccc2SC1Cl)c1ccccc1N(C)C + hydrogen chloride, Cl", "heat_of_reaction_kcal_per_mol": -30.9, "gibbs_energy_of_reaction_kcal_per_mol": -30.2}
{"reaction": "CNC(NC1CSc2ccsc2C1)c1ccccc1N(C)C + hydrogen peroxide, OO ⇌ CNC(NC1Cc2sccc2S(=O)C1)c1ccccc1N(C)C + water, O", "heat_of_reaction_kcal_per_mol": -46.1, "gibbs_energy_of_reaction_kcal_per_mol": -45.4}
{"reaction": "CNC(NC1CSc2ccsc2C1)c1ccccc1N(C)C + chlorine, ClCl ⇌ CNC(NC1CSc2cc(Cl)sc2C1)c1ccccc1N(C)C + hydrogen chloride, Cl", "heat_of_reaction_kcal_per_mol": -26.1, "gibbs_energy_of_reaction_kcal_per_mol": -25.4}
{"reaction": "CNC(NC1CSc2ccsc2C1)c1ccccc1N(C)C + chlorine, ClCl ⇌ CN(C)c1ccccc1C(NCCl)NC1CSc2ccsc2C1 + hydrogen chloride, Cl", "heat_of_reaction_kcal_per_mol": -34.4, "gibbs_energy_of_reaction_kcal_per_mol": -33.7}